# Geometry and vibrations (computed, gas phase, Å, at the energy minimum)

## C[C@H](N)SCC(=O)c1c(Cl)nnn1C, C7H11ClN4OS

25
C[C@H](N)SCC(=O)c1c(Cl)nnn1C C7H11ClN4OS
O -1.0883 -0.8969 -1.1490
H 4.3639 0.6967 -0.2356
C -1.5233 -0.4558 1.1034
S 1.8457 -0.1965 0.6827
N 1.4471 0.7633 -1.9288
Cl -0.1148 -0.9372 3.4719
H 0.6567 0.1480 -2.0692
H -2.8852 1.0104 -0.9804
N -2.4818 0.1578 3.0292
N -3.2995 0.4747 2.0531
C -3.4702 0.3687 -0.3304
H -3.6680 -0.5664 -0.8431
H -4.3942 0.8540 -0.0355
H 1.0955 1.6373 -1.5585
H 3.2705 2.0723 -0.4213
H 2.7468 -0.7582 -1.4519
C -0.6910 -0.9618 0.0026
H 0.6255 -2.1563 1.2176
C 0.6635 -1.5272 0.3318
H 1.0094 -2.1106 -0.5198
C 3.5961 1.1332 -0.8703
H 4.0154 1.3498 -1.8504
C 2.4169 0.1935 -1.0350
N -2.7437 0.1160 0.9024
C -1.3928 -0.4088 2.4844

Harmonic vibrations (cm^-1): 27, 38, 50, 93, 115, 139, 149, 187, 214, 220, 231, 265, 316, 322, 351, 359, 401, 407, 474, 476, 549, 597, 626, 659, 703, 718, 775, 805, 865, 907, 929, 1016, 1044, 1053, 1063, 1075, 1158, 1169, 1176, 1236, 1245, 1252, 1291, 1294, 1331, 1342, 1402, 1427, 1450, 1458, 1486, 1490, 1497, 1501, 1507, 1544, 1676, 1713, 3043, 3069, 3076, 3082, 3122, 3144, 3145, 3173, 3187, 3500, 3589
Zero-point energy: 120.1 kcal/mol
Entropy at 298.15 K (vibrations below 60 cm^-1 counted as 60): 512.6 J/(mol K)
Rotational constants (GHz): 0.811, 0.386, 0.295

## C=C(C)CC(=O)C(=O)CC(F)(F)F, C8H9F3O2

22
C=C(C)CC(=O)C(=O)CC(F)(F)F C8H9F3O2
O -0.7553 0.5842 -2.2438
F -2.7189 0.7511 0.3435
H 1.7155 0.7110 -1.6720
F -1.5214 -0.7832 1.2633
C -0.7598 -0.3393 -1.4671
C 1.7028 0.0555 -0.8040
H 2.8809 -0.0251 1.7926
O 0.6102 -2.0914 -0.6548
H 2.6291 -0.5125 -0.7406
H 0.6686 2.5349 -0.5457
C 1.4618 0.8579 0.4574
C 0.5636 -0.9168 -0.9385
H -1.8640 -2.1088 -0.9642
H 0.7177 2.6369 1.3018
C -2.0301 -1.0360 -1.0269
C -2.4630 -0.5593 0.3378
H 1.3033 -0.7927 1.8180
H 1.5253 0.7786 2.5992
H -2.8235 -0.8048 -1.7317
F -3.5719 -1.1877 0.7328
C 0.9205 2.0758 0.4002
C 1.8087 0.1716 1.7428

Harmonic vibrations (cm^-1): 29, 39, 49, 72, 75, 122, 128, 192, 215, 279, 318, 369, 402, 411, 423, 506, 516, 537, 552, 574, 641, 692, 765, 775, 845, 883, 930, 935, 961, 993, 1019, 1065, 1076, 1126, 1184, 1196, 1270, 1283, 1300, 1316, 1340, 1367, 1420, 1452, 1464, 1472, 1490, 1501, 1702, 1763, 1773, 3032, 3075, 3094, 3099, 3134, 3142, 3147, 3170, 3239
Zero-point energy: 101.4 kcal/mol
Entropy at 298.15 K (vibrations below 60 cm^-1 counted as 60): 488.4 J/(mol K)
Rotational constants (GHz): 1.119, 0.594, 0.552

## CC(=O)/C(=C/CC#N)C1CC1, C9H11NO

22
CC(=O)/C(=C/CC#N)C1CC1 C9H11NO
N 2.1032 2.0003 2.7183
H -0.7806 0.9618 2.0033
H -0.0672 -0.2362 3.0803
C -1.1137 1.9340 -0.3081
H 1.2406 -1.2215 1.1977
O -0.6035 -1.6942 -2.1355
H 2.2425 -1.8189 -0.8628
H -0.1842 2.2864 0.1156
H -0.0895 1.3237 -2.1733
C -1.2752 0.4502 -0.5236
C -1.0562 1.3639 -1.6943
C 0.1137 0.3755 2.1953
H 1.2383 -3.0585 -0.1170
C -0.1958 -0.5031 -0.1529
C 0.1272 -1.5503 -1.1764
H -1.8879 1.5292 -2.3601
C 0.4404 -0.5133 1.0275
H -1.9871 2.5001 -0.0217
C 1.3458 -2.4228 -0.9955
H -2.2789 0.0548 -0.4400
C 1.2195 1.2876 2.4992
H 1.4485 -3.0485 -1.8760

Harmonic vibrations (cm^-1): 29, 57, 79, 82, 163, 172, 204, 227, 276, 338, 363, 386, 440, 472, 583, 609, 644, 715, 794, 828, 864, 873, 926, 948, 967, 989, 1038, 1046, 1064, 1094, 1104, 1126, 1148, 1205, 1228, 1232, 1296, 1322, 1354, 1394, 1444, 1474, 1475, 1481, 1490, 1517, 1695, 1739, 2296, 3050, 3064, 3123, 3136, 3141, 3154, 3161, 3166, 3185, 3230, 3248
Zero-point energy: 112.9 kcal/mol
Entropy at 298.15 K (vibrations below 60 cm^-1 counted as 60): 448.0 J/(mol K)
Rotational constants (GHz): 1.519, 0.771, 0.570

## CC(=O)/C(=C\CC#N)C1CC1, C9H11NO

22
CC(=O)/C(=C\CC#N)C1CC1 C9H11NO
C 0.1330 -1.8118 -1.4730
C 2.3172 2.7179 1.0113
H 1.4624 -3.0458 -0.1869
H -3.4773 0.5243 -0.4662
H -2.7872 -1.0501 -0.0087
O -1.7311 1.6934 0.8574
C -0.1434 0.0076 0.3588
C -1.5013 0.6359 0.3000
H -0.6761 -2.0904 0.5465
H 0.5948 2.3207 2.1212
C -0.0374 -1.4271 -0.0234
H -0.4122 -2.6676 -1.8404
C 1.2506 -2.0339 -0.4946
C 0.9315 0.7196 0.7329
H 2.1175 -1.3981 -0.5837
H 0.2936 2.7643 0.4717
H 1.8849 0.2093 0.7784
N 3.3974 3.1219 0.9317
C -2.5787 -0.0836 -0.4679
C 0.9586 2.1792 1.1028
H -2.2540 -0.2817 -1.4885
H 0.2571 -1.0041 -2.1794

Harmonic vibrations (cm^-1): 15, 68, 79, 104, 154, 164, 192, 230, 300, 338, 361, 378, 426, 473, 538, 590, 662, 730, 793, 812, 850, 892, 938, 951, 964, 994, 1044, 1046, 1057, 1089, 1120, 1139, 1161, 1205, 1220, 1229, 1254, 1316, 1376, 1397, 1426, 1440, 1469, 1473, 1482, 1516, 1671, 1744, 2299, 3050, 3069, 3119, 3120, 3143, 3148, 3158, 3168, 3178, 3234, 3249
Zero-point energy: 112.7 kcal/mol
Entropy at 298.15 K (vibrations below 60 cm^-1 counted as 60): 446.9 J/(mol K)
Rotational constants (GHz): 1.461, 0.739, 0.518

## O=C(O)CC(=O)/C=C/C(F)F, C6H6F2O3

17
O=C(O)CC(=O)/C=C/C(F)F C6H6F2O3
H -3.7438 -0.1484 0.2688
H 2.1535 -0.8349 0.2025
H -1.7799 0.6176 1.8311
O 3.1794 0.3778 -1.9102
F -3.4189 -1.4602 1.7213
C 1.9552 0.5478 -1.3805
C 0.6388 0.5847 0.7554
O 1.0026 0.9029 -2.0217
H -0.4753 -0.8505 -0.5209
O 0.5902 1.4325 1.6188
H 2.7612 0.7766 0.5782
C 1.9543 0.2336 0.0920
C -2.9483 -0.8015 0.6274
C -0.5597 -0.1856 0.3266
H 3.1071 0.5968 -2.8481
C -1.7073 -0.0602 0.9902
F -2.7091 -1.7289 -0.3308

Harmonic vibrations (cm^-1): 28, 32, 48, 101, 119, 132, 187, 259, 307, 405, 449, 518, 532, 562, 621, 650, 663, 771, 843, 897, 924, 972, 983, 1009, 1106, 1146, 1163, 1185, 1230, 1288, 1311, 1344, 1388, 1406, 1419, 1451, 1706, 1766, 1816, 3058, 3089, 3136, 3191, 3209, 3768
Zero-point energy: 74.6 kcal/mol
Entropy at 298.15 K (vibrations below 60 cm^-1 counted as 60): 444.8 J/(mol K)
Rotational constants (GHz): 2.197, 0.474, 0.414

## O=C(O)CC(=O)/C=C\C(F)F, C6H6F2O3

17
O=C(O)CC(=O)/C=C\C(F)F C6H6F2O3
H 1.1406 -1.6293 -1.7903
O 3.3746 -1.4379 -0.5121
H 0.0685 -0.4500 1.5771
O 2.3701 0.4345 0.2045
F -3.6036 0.9449 0.1295
C -1.4910 0.8431 1.1029
C -0.5267 -0.0236 0.7809
C -0.1853 -0.4519 -0.5994
H 4.1447 -0.9405 -0.2078
H -1.6694 1.0820 2.1436
C -2.3931 1.5662 0.1541
O -0.8502 -0.1615 -1.5714
H -2.0250 1.6450 -0.8610
F -2.6042 2.8177 0.6472
C 2.3017 -0.6580 -0.2921
H 0.9112 -2.2454 -0.1573
C 1.0370 -1.3352 -0.7484

Harmonic vibrations (cm^-1): 20, 26, 29, 62, 129, 164, 241, 270, 368, 405, 448, 473, 521, 576, 604, 660, 682, 752, 802, 840, 914, 966, 1007, 1084, 1097, 1133, 1154, 1164, 1242, 1252, 1303, 1363, 1390, 1407, 1449, 1462, 1698, 1759, 1816, 3058, 3133, 3174, 3183, 3195, 3767
Zero-point energy: 74.7 kcal/mol
Entropy at 298.15 K (vibrations below 60 cm^-1 counted as 60): 442.6 J/(mol K)
Rotational constants (GHz): 2.780, 0.470, 0.434